Electron affinities of radicals, calculated (gas phase, 298.15 K, ±0.5 kcal/mol)

radical: anion; electron affinity (kcal/mol)
COC(=O)[CH]C(=O)SCCC(=O)O: COC(=O)[CH-]C(=O)SCCC(=O)O; 79.6
COC(=O)CC(=O)SCCC([O])=O: COC(=O)CC(=O)SCCC(=O)[O-]; 88.2
COC(=O)[CH]SC(=O)CC(F)F: COC(=O)[CH-]SC(=O)CC(F)F; 54.3
COC(=O)CSC(=O)[CH]C(F)F: COC(=O)CSC(=O)[CH-]C(F)F; 68.4
COC(=O)[CH]SC(=O)COC(F)(F)F: COC(=O)[CH-]SC(=O)COC(F)(F)F; 54.2
COC(=O)CSC(=O)[CH]OC(F)(F)F: COC(=O)CSC(=O)[CH-]OC(F)(F)F; 61.9
COC(=O)[CH]SC(=O)Cc1ccc(C)cc1: COC(=O)[CH-]SC(=O)Cc1ccc(C)cc1; 49.1
COC(=O)CSC(=O)[CH]c1ccc(C)cc1: COC(=O)CSC(=O)[CH-]c1ccc(C)cc1; 55.2
CO[CH]C(=O)SCC(=O)O: CO[CH-]C(=O)SCC(=O)O; 62.8
COCC(=O)S[CH]C(=O)O: COCC(=O)S[CH-]C(=O)O; 51.3
COCC(=O)SCC([O])=O: COCC(=O)SCC(=O)[O-]; 87.3
COC[CH]C(=O)SCCCO: COC[CH-]C(=O)SCCCO; 61.4
COCCC(=O)SCCC[O]: COCCC(=O)SCCC[O-]; 49.1
COCCSC(=O)[CH]C=O: COCCSC(=O)[CH-]C=O; 73.7